Computed isomers (gas phase, 298.15 K)

**C14H16OS (±1.1 kJ/mol)**

isomer,ΔH relative to the lowest isomer listed (kJ/mol)
O=C(c1ccccc1)[C@H]1CC[C@@H]2SCC[C@H]21,31.5
O=C(c1ccccc1)[C@H]1CC[C@H]2SCC[C@@H]21,29.4
O=C(c1ccccc1)[C@H]1CC[C@H]2SCC[C@H]21,1.8
O=C(c1ccccc1)[C@H]1CC[C@@H]2SCC[C@@H]21,0.0

**C17H28N3O3P (±1.4 kJ/mol)**

isomer,ΔH relative to the lowest isomer listed (kJ/mol)
C=COC[P@](C)[C@H]1CN[C@@H](C(=O)O[C@@H]2CC[C@H](CN)CC2)[C@H]1C#N,25.7
C=COC[P@](C)[C@H]1CN[C@@H](C(=O)O[C@@H]2CC[C@@H](CN)CC2)[C@H]1C#N,10.7
C=COC[P@](C)[C@H]1CN[C@@H](C(=O)O[C@@H]2CC[C@@H](CN)CC2)[C@@H]1C#N,4.9
C=COC[P@](C)[C@H]1CN[C@H](C(=O)O[C@@H]2CC[C@H](CN)CC2)[C@@H]1C#N,0.0

**C7H11ClO2 (±1.9 kJ/mol)**

isomer,ΔH relative to the lowest isomer listed (kJ/mol)
C=C(COC)CO/C=C\Cl,276.1
C=CO[C@H](/C=C/Cl)COC,267.9
C=C(CO)CO/C=C/CCl,224.4
CO[C@H]1C[C@H](Cl)CCC1=O,83.2
O=C(O)[C@H](CCl)CC1CC1,73.4
C=CCC[C@H](Cl)OC(C)=O,72.1
O=C1[C@H](CCO)CC[C@H]1Cl,63.6
O=C(O)C[C@H](Cl)C1CCC1,53.9
O=C1[C@H](CO)CC[C@H]1CCl,51.7
CC(C)[C@H]1COC(=O)[C@H]1Cl,22.8
COC(=O)[C@H]1CC[C@H](Cl)C1,15.1
CC(C)[C@H]1C[C@H](Cl)OC1=O,0.0

**C13H13NO (±3 kJ/mol)**

isomer,ΔH relative to the lowest isomer listed (kJ/mol)
CN(C)c1cccc2ccc(C=O)cc12,131.8
CC(=O)c1cccc2ccc(CN)cc12,82.5
CC(=O)Nc1cccc2ccc(C)cc12,15.7
CC(=O)Nc1ccc2cccc(C)c2c1,8.1
CCc1ccc2cccc(C(N)=O)c2c1,5.3
CCc1cccc2ccc(C(N)=O)cc12,0.0